Calculated positions (Å) and forces (eV/Å, ±0.009), a distorted molecule. Atoms in the order of the SMILES, hydrogens last

## CC#C[C@H](CO)C[C@H]1CO1

Energy above the relaxed shape: 0.229 eV

atom x y z Fx Fy Fz
C1 -0.077 2.015 -3.654 -1.561 -0.750 -0.398
C2 0.179 1.232 -2.459 0.046 -0.011 0.056
C3 0.378 0.572 -1.471 0.313 0.073 0.004
C4 0.658 -0.215 -0.275 0.086 0.008 0.559
C5 0.230 -1.663 -0.526 -0.869 -0.058 -0.439
O6 0.706 -2.562 0.442 0.435 -0.138 -0.625
C7 -0.067 0.454 0.932 -1.218 -1.062 -0.584
C8 0.200 -0.191 2.267 0.961 1.071 -0.438
C9 -0.811 -0.176 3.322 0.167 1.694 0.711
O10 -0.537 -1.325 2.622 -0.562 -2.206 -0.911
H11 0.787 2.174 -4.239 1.132 0.175 -0.454
H12 -0.787 1.465 -4.320 0.397 0.478 0.567
H13 -0.510 2.977 -3.417 -0.131 0.177 0.079
H14 1.752 -0.254 -0.083 -0.540 0.192 -0.090
H15 -0.884 -1.711 -0.646 0.703 0.068 0.278
H16 0.630 -1.975 -1.492 0.141 -0.025 0.154
H17 0.170 -2.480 1.217 -0.446 0.031 0.650
H18 -1.190 0.402 0.729 1.347 0.198 0.238
H19 0.233 1.491 0.964 0.009 0.347 0.108
H20 1.258 -0.253 2.537 -0.295 0.018 0.097
H21 -0.458 -0.184 4.332 -0.044 0.027 0.532
H22 -1.742 0.353 3.145 -0.075 -0.307 -0.091